Binding of pairs of molecules (computed, gas phase, best geometry found, against the relaxed molecules far apart, machine-learned potential, ±0.004 eV)

| pair | energy gained on contact (eV) | closest contact |
| --- | --- | --- |
| CO[SiH2][N+](=O)[O-] with C=C | 0.139 | O···H 2.69 Å |
| C[SiH2]N(C)C with CF | 0.130 | N···H 2.52 Å |
| N#C/C=C/CCl with S | 0.140 | N···H 2.56 Å |
| NC1=C[C@@H]1CCl with OC=O | 0.374 | H···O 2.10 Å |